Tautomers (calculated, isolated molecules, 298.15 K, from a machine-learned potential, ±0.7 kcal/mol)

| tautomer A | tautomer B | ΔH (A to B) (kcal/mol) | ΔG (A to B) (kcal/mol) |
| --- | --- | --- | --- |
| CC(=O)CNC(=O)C1=CC(=S)C=CC1 | CC(=O)CNC(=O)c1cccc(S)c1 | -21.4 | -21.5 |
| CC(=O)C=NC(=O)C1C=C(S)C=CC1 | CC(=O)CNC(=O)c1cccc(S)c1 | -42.7 | -42.8 |
| CC(=O)CN=C(O)C1=CC=CC(=S)C1 | CC(=O)CNC(=O)c1cccc(S)c1 | -36.2 | -37.6 |
| CC(O)=CNC(=O)c1cccc(S)c1 | CC(=O)CNC(=O)c1cccc(S)c1 | -7.5 | -9.1 |
| CC(O)=CNC(=O)c1cccc([N+](=O)[O-])c1 | CC(=O)CNC(=O)c1cccc([N+](=O)[O-])c1 | -7.5 | -9.1 |
| CC(O)=CN=C(O)c1cccc([N+](=O)[O-])c1 | CC(=O)CNC(=O)c1cccc([N+](=O)[O-])c1 | -17.0 | -17.9 |
| C=C(O)CNC(=O)c1cccc([N+](=O)[O-])c1 | CC(=O)CNC(=O)c1cccc([N+](=O)[O-])c1 | -11.9 | -13.6 |
| CC(=O)CN=C(O)c1cccc([N+](=O)[O-])c1 | CC(=O)CNC(=O)c1cccc([N+](=O)[O-])c1 | -12.6 | -14.0 |
| C=C(O)NCNC(=O)c1cccc(Br)c1 | CC(=O)NCNC(=O)c1cccc(Br)c1 | -26.4 | -27.7 |
| CC(O)=NCN=C(O)c1cccc(Br)c1 | CC(=O)NCNC(=O)c1cccc(Br)c1 | -25.4 | -25.9 |
| CC(=O)NCN=C(O)c1cccc(Br)c1 | CC(=O)NCNC(=O)c1cccc(Br)c1 | -9.8 | -10.7 |
| CC(O)=NCNC(=O)c1cccc(Br)c1 | CC(=O)NCNC(=O)c1cccc(Br)c1 | -11.8 | -13.0 |